## Computed enthalpies of homolysis (isolated molecules, 298.15 K, some bonds left out, ±0.5 kcal/mol)

### NNc1cccs1

bond,radicals formed,enthalpy of homolysis (kcal/mol)
C-H,NNc1cc[c]s1 + [H],118.0
C-H,NNc1[c]ccs1 + [H],116.0
C-H,NNc1c[c]cs1 + [H],114.9
C-N,[NH]N + [c]1cccs1,85.4
N-H,[NH]Nc1cccs1 + [H],80.2
N-H,N[N]c1cccs1 + [H],69.6
N-N,[NH2] + [NH]c1cccs1,44.9

### CCCC(=N)CC

bond,radicals formed,enthalpy of homolysis (kcal/mol)
C-H,[CH2]CC(=N)CCC + [H],101.8
C-H,[CH2]CCC(=N)CC + [H],101.5
C-H,C[CH]CC(=N)CC + [H],99.1
N-H,CCCC(=[N])CC + [H],90.1
C-C,[CH3] + [CH2]CC(=N)CC,89.6
C-H,CC[CH]C(=N)CC + [H],89.5
C-H,C[CH]C(=N)CCC + [H],88.7
C-C,[CH2]CC + CC[C]=N,87.2
C-C,CCC[C]=N + [CH2]C,86.9
C-C,[CH2]C(=N)CCC + [CH3],80.6
C-C,[CH2]C + [CH2]C(=N)CC,79.7

### O=CCSCF

bond,radicals formed,enthalpy of homolysis (kcal/mol)
C-F,[CH2]SCC=O + [F],105.0
C-H,O=CCS[CH]F + [H],97.1
C-H,O=[C]CSCF + [H],90.5
C-H,O=C[CH]SCF + [H],85.8
C-C,[CH]=O + [CH2]SCF,77.2
C-S,O=CC[S] + [CH2]F,76.0
C-S,[CH2]C=O + FC[S],66.7

### CSc1nnccc1C

bond,radicals formed,enthalpy of homolysis (kcal/mol)
C-H,CSc1nnc[c]c1C + [H],111.6
C-H,CSc1nn[c]cc1C + [H],109.0
C-C,CSc1[c]ccnn1 + [CH3],104.4
C-H,[CH2]Sc1nnccc1C + [H],95.5
C-H,[CH2]c1ccnnc1SC + [H],90.7
C-S,C[S] + Cc1[c]nncc1,86.1
C-S,[CH3] + Cc1ccnnc1[S],75.8

### N=Cc1ccc(N)cc1

bond,radicals formed,enthalpy of homolysis (kcal/mol)
C-H,N=Cc1c[c]c(N)cc1 + [H],113.5
C-H,N=Cc1[c]cc(N)cc1 + [H],112.8
C-C,[CH]=N + Nc1cc[c]cc1,106.7
C-N,N=Cc1cc[c]cc1 + [NH2],105.2
C-H,N=[C]c1ccc(N)cc1 + [H],96.6
N-H,[N]=Cc1ccc(N)cc1 + [H],91.4
N-H,[NH]c1ccc(C=N)cc1 + [H],90.8

### CCN1CCOC(F)C1

bond,radicals formed,enthalpy of homolysis (kcal/mol)
C-F,CCN1C[CH]OCC1 + [F],117.6
C-H,[CH2]CN1CCOC(F)C1 + [H],102.6
C-H,CCN1C[CH]OC(F)C1 + [H],99.0
C-H,CCN1CCO[C](F)C1 + [H],99.0
C-H,C[CH]N1CCOC(F)C1 + [H],92.5
C-C,[CH3] + [CH2]N1CCOC(F)C1,82.1
C-N,[CH2]C + FC1C[N]CCO1,80.6